## Bonds broken and formed, calculated (gas phase, 298.15 K, bond dissociation enthalpies in kJ/mol, ±3 kJ/mol)

CC(=O)Nc1cccc(C(C)=O)c1 + chlorine, ClCl -> CC(=O)Nc1cccc(C(=O)CCl)c1 + hydrogen chloride, Cl; broken C-H in CC(=O)Nc1cccc(C(C)=O)c1 404, Cl-Cl in chlorine, ClCl 242; formed C-Cl in CC(=O)Nc1cccc(C(=O)CCl)c1 315, H-Cl in hydrogen chloride, Cl 431; ΔH 646 - 746 = -100 kJ/mol